Acidities, computed (gas phase, 298.15 K, ±0.6 kcal/mol)

**CC(=O)COc1cncnc1OC(F)(F)F**

ion formed: atom | deprotonation enthalpy (kcal/mol)
- CC(=O)[CH-]Oc1cncnc1OC(F)(F)F: C | 345.5
- [CH2-]C(=O)COc1cncnc1OC(F)(F)F: C | 349.7

**CC(=O)COc1ncncc1CCO**

- CC(=O)[CH-]Oc1ncncc1CCO: C | 345.7
- [CH2-]C(=O)COc1ncncc1CCO: C | 346.5
- CC(=O)COc1ncncc1CC[O-]: O | 360.1

**CC(=O)CP(C)C1CC(F)(NOC(N)=O)C1**

- CC(=O)[CH-]P(C)C1CC(F)(NOC(N)=O)C1: C | 339.5
- CC(=O)CP(C)C1CC(F)([N-]OC(N)=O)C1: N | 345.8
- CC(=O)CP(C)C1CC(F)(NOC([NH-])=O)C1: N | 348.9
- [CH2-]C(=O)CP(C)C1CC(F)(NOC(N)=O)C1: C | 358.9

**CC(=O)CP(C)OCCc1nnoc1C(N)=O**

- CC(=O)CP(C)OCCc1nnoc1C([NH-])=O: N | 337.1
- CC(=O)[CH-]P(C)OCCc1nnoc1C(N)=O: C | 337.5
- [CH2-]C(=O)CP(C)OCCc1nnoc1C(N)=O: C | 343.8